**Bond lengths and angles (calculated, gas phase, atoms numbered as in the SMILES, hydrogens last)**

**O=C(N[C@@H]1CCC[C@H](OC(F)(F)F)C1)c1oc(Br)cc1C/C=N/O**

bond: length (Å)
- O1=C2: 1.226
- C2-N3: 1.350
- N3-C4: 1.455
- C4-C5: 1.530
- C5-C6: 1.524
- C6-C7: 1.525
- C7-C8: 1.517
- C8-O9: 1.463
- O9-C10: 1.335
- C10-F11: 1.338
- C10-F12: 1.321
- C10-F13: 1.340
- C8-C14: 1.521
- C2-C15: 1.470
- C15:O16: 1.374
- O16:C17: 1.348
- C17-Br18: 1.849
- C17:C19: 1.356
- C19:C20: 1.432
- C20-C21: 1.499
- C21-C22: 1.496
- C22=N23: 1.272
- N23-O24: 1.405
- C14-C4: 1.527
- C20:C15: 1.362

angle: value (degrees)
- O1-C2-N3: 124.0
- O1-C2-C15: 120.5
- N3-C2-C15: 115.5
- C2-N3-C4: 120.8
- N3-C4-C5: 111.4
- N3-C4-C14: 110.2
- C5-C4-C14: 111.0
- C4-C5-C6: 111.5
- C5-C6-C7: 110.8
- C6-C7-C8: 111.7
- C7-C8-O9: 107.3
- C7-C8-C14: 112.5
- O9-C8-C14: 108.7
- C8-O9-C10: 115.5

**O=C(N[C@@H]1CCC[C@H](OC(F)(F)F)C1)c1oc(Br)cc1C/C=N\O**

bond: length (Å)
- O1=C2: 1.225
- C2-N3: 1.353
- N3-C4: 1.450
- C4-C5: 1.521
- C5-C6: 1.525
- C6-C7: 1.526
- C7-C8: 1.515
- C8-O9: 1.450
- O9-C10: 1.333
- C10-F11: 1.343
- C10-F12: 1.340
- C10-F13: 1.321
- C8-C14: 1.515
- C2-C15: 1.468
- C15:O16: 1.375
- O16:C17: 1.350
- C17-Br18: 1.850
- C17:C19: 1.355
- C19:C20: 1.431
- C20-C21: 1.499
- C21-C22: 1.502
- C22=N23: 1.275
- N23-O24: 1.409
- C14-C4: 1.529
- C20:C15: 1.362

angle: value (degrees)
- O1-C2-N3: 123.5
- O1-C2-C15: 120.8
- N3-C2-C15: 115.7
- C2-N3-C4: 121.3
- N3-C4-C5: 110.1
- N3-C4-C14: 111.1
- C5-C4-C14: 111.1
- C4-C5-C6: 110.6
- C5-C6-C7: 111.4
- C6-C7-C8: 110.1
- C7-C8-O9: 109.2
- C7-C8-C14: 111.8
- O9-C8-C14: 107.2
- C8-O9-C10: 115.6